Geometry, computed (gas phase, Å, at the energy minimum)

8
CH4BFS
B 0.04 0.77 0.36
H 0.04 -1.28 1.16
H 1.05 0.49 -1.73
C -0.38 -0.74 0.31
S 0.95 1.56 -0.93
H -0.25 1.42 1.31
F 0.02 -1.39 -0.86
H -1.47 -0.83 0.38

Structure: FCBS

33
C8H9N5O10S
O 0.23 -5.51 2.04
O -4.30 -2.46 1.84
H 3.15 0.71 -1.05
C -1.28 -3.15 1.20
O -1.21 2.22 -1.21
C -1.41 0.06 -0.26
O 3.05 3.34 -2.87
O 2.76 3.84 0.24
C -2.89 -1.28 0.41
H 3.74 3.67 -3.44
C 0.73 -4.46 1.78
N 0.58 4.65 -0.53
N -4.14 -1.80 0.60
H -3.83 -3.30 1.71
O 0.65 0.99 -0.83
H 0.98 2.56 -2.14
O 2.05 -4.19 1.85
H 0.67 -2.50 1.18
C -0.67 1.22 -0.81
O 0.66 2.84 1.14
C 2.80 1.61 -1.54
N 0.08 -3.30 1.37
O -2.10 -4.02 1.43
C 1.42 2.10 -1.25
H -4.86 -1.09 0.55
H 2.47 -5.01 2.13
O -0.71 -0.96 0.27
C -1.67 -1.84 0.69
H -0.37 4.40 -0.78
N 3.61 2.19 -2.33
H 1.08 5.15 -1.25
N -2.69 -0.07 -0.20
S 1.42 3.40 0.07

Structure: NS(=O)(=O)[C@@H](/C=N\O)OC(=O)c1nc(NO)c(C(=O)NC(=O)O)o1

30
C10H14N4OS
C 0.61 0.21 -2.80
C 0.49 0.57 -0.27
H 1.31 2.13 0.93
C -1.92 -1.18 2.05
C -3.24 -1.58 2.15
H 2.28 0.67 0.93
H 3.29 1.16 -1.16
S 1.81 2.70 -2.18
H -4.57 -2.54 3.56
C 0.81 -0.40 -1.41
H 0.38 -0.35 1.69
H 1.83 -0.80 -1.30
H -0.39 0.66 -2.83
H -3.93 -1.41 1.34
H 2.63 0.78 -3.32
N -2.68 -2.38 4.32
C 1.69 1.34 0.29
N -0.14 -0.12 0.85
C 2.62 1.92 -0.76
O -2.17 -0.33 -0.14
H 0.13 -1.25 -1.33
N -1.05 -1.39 3.04
H 1.38 1.63 -4.22
C -1.42 -0.50 0.80
N -1.43 -1.98 4.16
H -0.25 1.28 -0.64
H 3.25 2.69 -0.31
C 1.64 1.24 -3.24
H 0.62 -0.59 -3.54
C -3.57 -2.18 3.34

Structure: O=C(N[C@@H]1CCCSCC1)c1ccnnn1

31
C8H20BrPSi
Si -1.18 -0.17 2.03
H -2.82 1.51 1.23
H 0.25 -1.47 3.59
C 0.25 0.36 0.91
H -0.75 1.76 -0.37
H -0.20 -1.44 -2.69
H 0.98 -0.45 0.82
C -2.38 1.24 2.19
H 1.16 -1.98 -3.66
C -0.16 0.84 -0.48
P 1.89 -0.47 -1.89
C -0.51 -0.69 3.69
H 3.89 0.80 -2.41
H -3.20 0.97 2.86
H -2.78 -2.04 1.83
H -1.29 -2.42 0.98
H -1.89 2.13 2.60
H -0.83 0.09 -0.90
H 0.64 1.57 -2.35
C 3.16 0.25 -3.00
H -1.32 -1.09 4.31
Br 1.26 1.78 1.83
H 3.69 -0.55 -3.52
H 1.73 1.75 -0.97
H -0.06 0.15 4.21
C -2.00 -1.63 1.19
C 1.00 1.08 -1.44
H 2.72 0.92 -3.74
C 0.72 -1.11 -3.17
H -2.47 -1.34 0.25
H 0.49 -0.35 -3.92

Structure: CP(C)CC[C@@H](Br)[Si](C)(C)C

39
C11H17FN6O3S
H -1.54 2.77 0.61
O 1.98 -2.71 -1.35
N -2.16 3.03 -2.63
H 4.16 -1.59 -0.82
H 0.14 0.23 -3.34
N 3.49 -1.12 -0.23
H -1.24 -1.25 3.93
C -1.79 0.83 -3.60
H -2.26 -1.71 1.67
H -0.99 -2.86 2.05
H 0.72 1.44 2.08
H -2.40 1.28 -4.38
C -1.70 2.64 -0.44
H 3.66 -0.13 -0.10
C -2.04 3.58 -1.41
H 1.26 -2.58 1.08
F 1.14 -0.14 4.21
N -0.45 0.65 -4.05
S 1.97 -1.41 -0.75
C 1.55 -0.65 1.94
H -2.21 -0.13 -3.30
C -1.19 -1.80 1.83
H 1.03 -2.01 3.50
C -0.75 -0.93 3.01
H -0.76 -2.05 -0.29
O 1.46 -0.29 -1.49
N -1.93 1.73 -2.44
H -1.04 0.11 2.82
C 1.51 0.84 1.63
N -1.33 0.13 -0.84
C -0.45 -1.42 0.55
N -0.76 -0.02 0.26
H 2.59 -0.88 2.12
C -1.63 1.45 -1.15
H -0.03 1.53 -4.32
C 0.75 -1.00 3.19
C 1.06 -1.55 0.79
O 2.37 1.36 0.95
H -2.21 4.64 -1.29

Structure: NCn1nccc1/N=N/[C@@H]1CC[C@H](F)[C@H](C=O)[C@@H]1S(N)(=O)=O

39
C11H17FN6O3S
H -2.98 2.33 2.47
H 3.46 -3.30 0.11
H -2.97 -1.67 -0.51
N -1.98 2.39 2.55
C 1.09 -0.22 -0.23
H -1.60 2.14 -2.70
C 0.96 -4.10 0.17
F 2.62 -2.99 -1.69
H 0.26 -4.31 -0.65
H 3.62 -0.91 0.66
H 0.22 -1.88 -1.30
C 2.79 -2.58 -0.36
H -0.36 3.47 1.89
S -1.08 -1.66 0.63
O 1.39 -4.97 0.88
C -1.44 3.45 1.76
N -2.17 -1.06 -0.43
C -1.16 2.49 -0.56
C 2.41 -0.19 -0.99
H 4.32 -1.21 -0.93
C -1.80 2.66 -1.78
C 1.43 -2.66 0.32
O -0.95 -0.78 1.75
C 3.38 -1.19 -0.37
H -2.39 -0.09 -0.30
N 0.16 0.72 -0.86
N -2.67 4.09 -0.24
H -1.86 4.40 2.06
C 0.47 -1.62 -0.27
C -2.72 3.68 -1.52
N -1.70 3.36 0.32
O -1.43 -3.04 0.81
H -3.43 4.14 -2.19
H 1.24 0.07 0.81
H 2.24 -0.43 -2.04
H 1.58 -2.47 1.39
N -0.19 1.62 -0.06
H -1.57 1.49 2.33
H 2.82 0.82 -0.94

Structure: NCn1nccc1/N=N/[C@@H]1CC[C@H](F)[C@H](C=O)[C@H]1S(N)(=O)=O